## Geometry, calculated (gas phase, Å, at the energy minimum)

33
C11H13ClN4O3S
C 0.735 -0.742 -0.381
H 0.862 -0.572 2.169
O 1.443 -1.711 -0.529
N -0.869 0.069 1.208
H -2.930 -1.794 -1.945
C 2.555 1.027 -0.256
H -2.322 -2.015 0.646
H -1.020 -3.899 1.543
H -1.353 -1.713 -2.780
H -0.394 0.017 3.234
H -0.043 -2.455 3.418
S 2.816 2.674 -0.650
C -0.553 -2.932 1.361
C -1.852 -1.671 -1.811
C 1.291 0.630 -0.610
C -0.747 -0.782 0.042
Cl 3.765 0.122 0.526
C -1.292 -2.179 0.289
C -0.217 -0.594 2.351
H 0.482 -3.098 1.072
N 0.544 1.612 -1.198
H 2.602 6.077 -1.788
O 2.368 5.164 -1.600
N -1.591 -0.411 -1.082
H -1.175 0.313 -1.652
H -0.427 3.752 -2.252
C 1.214 2.736 -1.295
C 0.586 3.896 -1.904
O -1.345 -2.732 -1.010
N 1.063 5.071 -2.081
C -0.652 -2.043 2.613
H -1.856 0.221 1.386
H -1.687 -2.039 2.965
SMILES: O=C(c1nc(/C=N\O)sc1Cl)[C@]12NCCC[C@@H]1OCN2

33
C11H15NO5S
H 2.864 2.242 -0.437
C -0.157 0.817 0.710
C 0.514 0.715 2.091
H -1.325 -2.190 -0.171
O 0.895 1.866 2.650
N 2.328 0.366 0.238
H -1.889 1.475 1.858
C 0.068 -0.504 -0.070
H -1.772 -0.695 -3.687
H -1.560 1.046 -3.424
H -0.493 -2.030 1.375
S 0.458 2.237 -0.235
O 0.446 -0.350 -2.475
H 1.829 -1.281 -1.013
H -2.172 1.332 0.124
H -3.116 0.269 -3.010
H 0.870 2.548 1.959
H -2.237 -0.836 2.189
H 2.094 1.235 -1.694
C 2.114 1.481 -0.631
H -3.032 -0.778 0.621
O 3.118 -1.839 1.488
O 0.561 -0.322 2.701
H 3.291 0.174 0.470
C 2.040 -1.898 0.952
C 1.581 -0.844 -0.034
O -1.632 -0.102 -1.699
C -0.956 -1.479 0.566
C -2.093 -0.598 1.138
C -2.040 0.145 -3.052
C -0.319 -0.300 -1.544
C -1.672 0.877 0.973
H 1.391 -2.777 1.074
SMILES: COC(=O)[C@]12CCC[C@]1(C(=O)O)SCN[C@H]2C=O

33
C11H15NO5S
H -2.358 -1.975 -0.650
C -0.675 2.157 -0.547
C 0.477 2.092 -1.564
H 1.236 0.793 3.560
C -1.876 0.427 0.950
H -1.535 2.722 -0.904
H 0.853 0.123 -2.399
H -0.065 -1.770 -2.436
C 1.059 0.666 -1.477
O 2.623 -1.686 -0.124
O 0.835 -0.499 1.985
H -2.408 -2.042 -2.425
C 1.522 -0.193 3.203
H -0.284 -1.932 0.464
C 1.589 -2.235 -0.417
H 1.561 -3.301 -0.702
H 1.222 -0.961 3.906
C 0.235 -1.561 -0.424
C -1.881 -1.633 -1.566
H 0.114 2.292 -2.570
O -2.372 1.551 1.495
H 1.232 2.835 -1.324
H -2.931 1.267 2.230
H -0.342 2.612 0.383
O -2.117 -0.668 1.396
O 1.767 1.336 1.103
C 1.081 0.353 0.983
S -2.086 0.176 -1.696
H 2.596 -0.217 3.037
N -0.507 -2.059 -1.571
H 2.132 0.663 -1.314
C -1.041 0.695 -0.284
C 0.346 -0.029 -0.303
SMILES: COC(=O)[C@]12CCC[C@@]1(C(=O)O)SCN[C@H]2C=O

24
C9H10ClNO2S
H 1.159 -1.277 -0.644
H 1.923 1.317 1.067
S 2.147 -1.048 1.535
O -4.004 0.878 -2.003
C 2.159 -1.410 -0.233
H -0.915 -0.714 2.444
C -1.094 -0.202 1.508
H -1.728 1.571 -1.869
C -1.533 1.087 -0.926
C -0.056 0.512 0.905
C -2.540 0.377 -0.296
H 1.225 0.813 2.600
Cl 3.116 -0.931 -2.723
H 0.512 1.703 -0.788
C -0.287 1.150 -0.312
H 4.177 -0.753 -0.630
H -3.160 -0.812 1.370
O -4.732 -0.329 -0.358
H 2.418 -2.464 -0.318
C 3.166 -0.560 -0.975
C -2.345 -0.271 0.916
C 1.300 0.561 1.542
H 2.951 0.500 -0.877
N -3.860 0.303 -0.935
SMILES: O=[N+]([O-])c1ccc(CSCCCl)cc1

35
C15H18N2
C 0.720 -2.404 -4.337
C -0.352 2.506 -0.216
H -2.187 -0.450 3.057
H 0.554 -1.662 0.154
H -0.330 -2.838 1.119
C 0.137 -1.854 1.138
H 2.150 -0.387 -3.348
C -1.362 -1.121 2.824
H 1.299 0.350 2.562
H 1.464 1.155 -1.540
C -1.302 -0.790 -1.668
H 0.830 2.710 2.663
C -0.855 1.096 -0.067
H -1.597 -2.435 -3.018
C 1.008 0.827 1.625
N 1.041 -3.125 -5.186
H -1.729 -2.145 2.884
H -2.263 -0.907 -1.188
C 0.799 0.361 -1.852
C -0.441 0.218 -1.227
N -0.878 -0.865 1.479
C 0.563 3.061 0.582
C -0.458 0.531 1.317
C -0.929 -1.653 -2.685
H 1.642 0.408 0.841
H 0.845 4.094 0.419
H -1.948 1.121 -0.078
C 1.227 2.334 1.715
H 2.294 2.564 1.724
H -0.583 -0.998 3.593
H -1.053 1.107 2.032
C 0.324 -1.513 -3.286
C 1.187 -0.498 -2.871
H -0.774 3.088 -1.026
H 0.961 -1.886 1.865
SMILES: CN(C)[C@H]1CCC=C[C@H]1c1ccc(C#N)cc1

29
C11H15NO2
C -1.406 0.016 -0.734
C 0.342 -2.436 -1.760
C 0.658 -0.064 3.437
C -1.587 -0.705 -1.848
H 0.812 -2.206 -0.823
C -0.307 0.611 1.247
H -2.050 0.841 -0.467
C -0.194 -3.355 -3.717
H -1.258 0.593 1.790
H 1.697 -0.229 1.617
H 1.470 -0.432 4.048
H 1.507 -4.155 -2.630
N -0.105 1.978 0.808
C -0.748 -1.795 -2.278
C 0.698 -3.450 -2.701
H -2.424 -0.452 -2.481
H 2.019 2.195 0.866
C -0.332 2.930 1.879
C 1.179 2.198 0.160
H -0.271 3.938 1.472
C 0.777 0.050 2.117
O -1.083 -2.355 -3.481
H -0.261 0.204 3.942
H -1.328 2.788 2.295
H -0.329 -3.895 -4.635
H 0.401 2.842 2.693
H 1.157 3.165 -0.339
O -0.379 -0.246 0.116
H 1.344 1.427 -0.590
SMILES: C=C[C@H](O/C=C\c1ccco1)N(C)C